## Conformers, calculated (isolated molecules, atoms numbered as in the SMILES, hydrogens last, ±0.1 kcal/mol)

### C1CNc2nc(CCCN3CCCC3)sc2C1

conformer	shape	ΔE (kcal/mol)
1	N5-C6-C7-C8 58°; C6-C7-C8-C9 65°; C7-C8-C9-N10 -65°; C8-C9-N10-C11 -73°	0.00
2	N5-C6-C7-C8 73°; C6-C7-C8-C9 58°; C7-C8-C9-N10 53°; C8-C9-N10-C11 -171°	0.24
3	N5-C6-C7-C8 -53°; C6-C7-C8-C9 -69°; C7-C8-C9-N10 63°; C8-C9-N10-C11 72°	0.32
4	N5-C6-C7-C8 86°; C6-C7-C8-C9 -69°; C7-C8-C9-N10 -63°; C8-C9-N10-C11 -76°	1.64
5	N5-C6-C7-C8 121°; C6-C7-C8-C9 -62°; C7-C8-C9-N10 -60°; C8-C9-N10-C11 -73°	1.74

### O=C(O)c1ccnc(C(F)(F)F)n1

conformer	shape	ΔE (kcal/mol)
1	O1-C2-O3-H14 180°; O1-C2-C4-C5 0°; N7-C8-C9-F10 59°; hydrogen bond O3-H···N13 2.03 Å	0.00
2	O1-C2-O3-H14 180°; O1-C2-C4-C5 0°; N7-C8-C9-F10 117°; hydrogen bond O3-H···N13 2.04 Å	0.11
3	O1-C2-O3-H14 0°; O1-C2-C4-C5 -1°; N7-C8-C9-F10 141°	2.65
4	O1-C2-O3-H14 0°; O1-C2-C4-C5 -180°; N7-C8-C9-F10 101°	4.10

### C=C[C@@H]1CCC[C@H]1Cc1ccccc1

conformer	shape	ΔE (kcal/mol)
1	C1-C2-C3-C4 -124°; C6-C7-C8-C9 -64°; C7-C8-C9-C10 -79°	0.00
2	C1-C2-C3-C4 -115°; C6-C7-C8-C9 58°; C7-C8-C9-C10 -90°	0.28
3	C1-C2-C3-C4 -3°; C6-C7-C8-C9 -63°; C7-C8-C9-C10 103°	1.30

### CC(=O)N/C=C/C=C/C=C\c1cccs1

conformer	shape	ΔE (kcal/mol)
1	C1-C2-N4-C5 -180°; C2-N4-C5-C6 180°; C5-C6-C7-C8 180°; C7-C8-C9-C10 -176°; C9-C10-C11-C12 34°	0.00
2	C1-C2-N4-C5 -179°; C2-N4-C5-C6 -179°; C5-C6-C7-C8 -180°; C7-C8-C9-C10 176°; C9-C10-C11-C12 -34°	0.00
3	C1-C2-N4-C5 178°; C2-N4-C5-C6 -180°; C5-C6-C7-C8 -180°; C7-C8-C9-C10 -175°; C9-C10-C11-C12 33°	0.01
4	C1-C2-N4-C5 0°; C2-N4-C5-C6 180°; C5-C6-C7-C8 -180°; C7-C8-C9-C10 -176°; C9-C10-C11-C12 34°	1.32
5	C1-C2-N4-C5 -176°; C2-N4-C5-C6 -3°; C5-C6-C7-C8 180°; C7-C8-C9-C10 -175°; C9-C10-C11-C12 32°	1.92

### CC(=O)N/C=C/C=C\C=C/c1cccs1

conformer	shape	ΔE (kcal/mol)
1	C1-C2-N4-C5 -179°; C2-N4-C5-C6 -180°; C5-C6-C7-C8 -179°; C7-C8-C9-C10 -171°; C9-C10-C11-C12 31°	0.00
2	C1-C2-N4-C5 -178°; C2-N4-C5-C6 178°; C5-C6-C7-C8 178°; C7-C8-C9-C10 170°; C9-C10-C11-C12 -30°	0.03
3	C1-C2-N4-C5 0°; C2-N4-C5-C6 -179°; C5-C6-C7-C8 -178°; C7-C8-C9-C10 -171°; C9-C10-C11-C12 32°	1.28
4	C1-C2-N4-C5 -176°; C2-N4-C5-C6 178°; C5-C6-C7-C8 171°; C7-C8-C9-C10 -48°; C9-C10-C11-C12 -19°	2.01
5	C1-C2-N4-C5 -179°; C2-N4-C5-C6 -180°; C5-C6-C7-C8 -172°; C7-C8-C9-C10 47°; C9-C10-C11-C12 23°	2.03

### CC(=O)N/C=C/C=C\C=C\c1cccs1

conformer	shape	ΔE (kcal/mol)
1	C1-C2-N4-C5 -178°; C2-N4-C5-C6 180°; C5-C6-C7-C8 180°; C7-C8-C9-C10 -180°; C9-C10-C11-C12 -179°	0.00
2	C1-C2-N4-C5 -178°; C2-N4-C5-C6 180°; C5-C6-C7-C8 -180°; C7-C8-C9-C10 180°; C9-C10-C11-C12 0°	1.28
3	C1-C2-N4-C5 0°; C2-N4-C5-C6 -180°; C5-C6-C7-C8 180°; C7-C8-C9-C10 -179°; C9-C10-C11-C12 -179°	1.31
4	C1-C2-N4-C5 -178°; C2-N4-C5-C6 -1°; C5-C6-C7-C8 -180°; C7-C8-C9-C10 -180°; C9-C10-C11-C12 180°	1.75
5	C1-C2-N4-C5 -177°; C2-N4-C5-C6 -1°; C5-C6-C7-C8 179°; C7-C8-C9-C10 -180°; C9-C10-C11-C12 -180°	1.82